Tautomers, calculated (isolated molecules, 298.15 K, from a machine-learned potential, ±2 kJ/mol):

| tautomer A | tautomer B | ΔH (A to B) (kJ/mol) | ΔG (A to B) (kJ/mol) | B at equilibrium (%) |
| --- | --- | --- | --- | --- |
| NC(S)=Nc1ccc([N+](=O)[O-])cc1 | NC(=S)Nc1ccc([N+](=O)[O-])cc1 | -26.1 | -23.9 | >99 |
| N=C(S)Nc1ccc([N+](=O)[O-])cc1 | NC(=S)Nc1ccc([N+](=O)[O-])cc1 | -40.9 | -38.8 | >99 |